Geometry (computed, gas phase, Å, at the energy minimum)

**C#Cc1cc(OCC(F)F)cc2nc3ccncc3nc12, C15H9F2N3O**

30
C#Cc1cc(OCC(F)F)cc2nc3ccncc3nc12 C15H9F2N3O
C 4.2664 1.5855 0.1934
C 3.1033 1.2757 0.2704
C 1.7243 0.9273 0.3802
C 0.9146 1.5519 1.2845
C -0.4651 1.2071 1.4009
O -1.1205 1.9177 2.3494
C -2.4920 1.6317 2.5234
C -2.9871 2.5607 3.6008
F -4.2625 2.2150 3.9050
F -3.0038 3.8343 3.1479
C -1.0293 0.2466 0.6134
C -0.2196 -0.4273 -0.3465
N -0.7918 -1.3615 -1.1098
C 0.0075 -1.9711 -1.9984
C -0.4965 -2.9782 -2.8626
C 0.3549 -3.5708 -3.7479
N 1.6872 -3.2629 -3.8702
C 2.1662 -2.3388 -3.0841
C 1.3828 -1.6415 -2.1151
N 1.9622 -0.7050 -1.3524
C 1.1730 -0.0969 -0.4741
H 5.2913 1.8517 0.1160
H 1.3030 2.3238 1.9324
H -3.0569 1.8153 1.6072
H -2.6382 0.5991 2.8465
H -2.3843 2.5269 4.5065
H -2.0678 -0.0391 0.6708
H -1.5390 -3.2540 -2.8020
H 0.0019 -4.3412 -4.4188
H 3.2157 -2.0821 -3.1669

Rotational constants (GHz): 0.593, 0.144, 0.118

**CC(=O)c1ccc(OC(F)(F)F)cc1N(C)C(=O)c1cc[nH]n1, C14H12F3N3O3**

35
CC(=O)c1ccc(OC(F)(F)F)cc1N(C)C(=O)c1cc[nH]n1 C14H12F3N3O3
C 0.2750 2.5523 -2.0399
C -0.1898 1.2398 -2.6133
O -0.4558 1.1299 -3.7933
C -0.2502 0.0183 -1.7385
C 0.0592 -1.1972 -2.3514
C 0.1198 -2.3776 -1.6275
C -0.1746 -2.3327 -0.2743
O -0.0688 -3.4946 0.4963
C -1.1594 -4.2880 0.5240
F -2.2332 -3.6555 0.9963
F -1.4809 -4.7553 -0.6821
F -0.8910 -5.3102 1.3124
C -0.5253 -1.1546 0.3574
C -0.5471 0.0310 -0.3725
N -0.9676 1.2246 0.2765
C -2.3256 1.6811 -0.0016
C -0.3894 1.6952 1.4263
O -0.9809 2.4498 2.1804
C 1.0137 1.3082 1.7140
C 1.6048 1.3139 2.9930
C 2.9090 0.9478 2.7681
N 3.0282 0.7635 1.4316
N 1.8891 0.9758 0.7647
H -0.5601 3.0731 -1.5724
H 1.0400 2.3997 -1.2814
H 0.6477 3.1609 -2.8591
H 0.2736 -1.1908 -3.4101
H 0.3872 -3.3143 -2.0921
H -0.7743 -1.1569 1.4090
H -2.5493 1.4952 -1.0490
H -3.0517 1.1542 0.6189
H -2.3950 2.7427 0.2152
H 1.1311 1.5603 3.9246
H 3.7429 0.8088 3.4321
H 3.8488 0.5018 0.9177

Rotational constants (GHz): 0.332, 0.190, 0.154

**NC=C=CCCF, C5H8FN**

15
NC=C=CCCF C5H8FN
N -1.8118 -2.0009 -0.7309
C -0.7319 -1.2729 -1.2648
C 0.2873 -0.8050 -0.5837
C 1.2799 -0.2906 0.1010
C 1.2391 1.0419 0.8006
C -0.0971 1.7285 0.6678
F -0.0572 2.9411 1.3454
H -1.6105 -2.3919 0.1762
H -2.1397 -2.7209 -1.3549
H -0.8195 -1.0467 -2.3199
H 2.2102 -0.8444 0.1811
H 2.0182 1.6906 0.3951
H 1.4679 0.9046 1.8593
H -0.8976 1.1303 1.1010
H -0.3373 1.9363 -0.3736

Rotational constants (GHz): 5.101, 1.182, 1.014